# Electron affinities of radicals (computed, isolated molecules, 298.15 K, ±0.5 kcal/mol)

radical: anion | electron affinity (kcal/mol)
C=CC1CCCC(C)[N]1: C=CC1CCCC(C)[N-]1 | 24.7
C=C[CH]C(=O)NCS: C=C[CH-]C(=O)NCS | 42.6
[S]COCOCS: [S-]COCOCS | 57.2
C=CCC(=O)NC[S]: C=CCC(=O)NC[S-] | 58.8
C=CCC(=O)[N]CS: C=CCC(=O)[N-]CS | 73.3
FC(F)C1=N[N]N=N1: FC(F)c1nn[n-]n1 | 108.1